Conformers, calculated (isolated molecules, atoms numbered as in the SMILES, hydrogens last, ±0.4 kJ/mol)

OC(CCl)CCl

{"conformer": "1", "shape": "H7-O1-C2-C3 -78°; O1-C2-C3-Cl4 -172°; O1-C2-C5-Cl6 -59°", "energy_above_the_lowest_kj_per_mol": 0.00}
{"conformer": "2", "shape": "H7-O1-C2-C3 -174°; O1-C2-C3-Cl4 -173°; O1-C2-C5-Cl6 62°", "energy_above_the_lowest_kj_per_mol": 2.08}
{"conformer": "3", "shape": "H7-O1-C2-C3 -175°; O1-C2-C3-Cl4 68°; O1-C2-C5-Cl6 62°", "energy_above_the_lowest_kj_per_mol": 6.49}
{"conformer": "4", "shape": "H7-O1-C2-C3 -61°; O1-C2-C3-Cl4 61°; O1-C2-C5-Cl6 -69°", "energy_above_the_lowest_kj_per_mol": 9.19}
{"conformer": "5", "shape": "H7-O1-C2-C3 -70°; O1-C2-C3-Cl4 -64°; O1-C2-C5-Cl6 -62°", "energy_above_the_lowest_kj_per_mol": 9.86}

O[C@@H](CCl)c1ccc(C(F)(F)F)cc1

{"conformer": "1", "shape": "H15-O1-C2-C3 54°; O1-C2-C3-Cl4 -60°; O1-C2-C5-C6 152°; C7-C8-C9-F10 86°", "energy_above_the_lowest_kj_per_mol": 0.00}
{"conformer": "2", "shape": "H15-O1-C2-C3 -47°; O1-C2-C3-Cl4 60°; O1-C2-C5-C6 -12°; C7-C8-C9-F10 -148°", "energy_above_the_lowest_kj_per_mol": 5.64}
{"conformer": "3", "shape": "H15-O1-C2-C3 -61°; O1-C2-C3-Cl4 63°; O1-C2-C5-C6 37°; C7-C8-C9-F10 89°", "energy_above_the_lowest_kj_per_mol": 8.06}
{"conformer": "4", "shape": "H15-O1-C2-C3 172°; O1-C2-C3-Cl4 -67°; O1-C2-C5-C6 149°; C7-C8-C9-F10 145°", "energy_above_the_lowest_kj_per_mol": 9.06}
{"conformer": "5", "shape": "H15-O1-C2-C3 67°; O1-C2-C3-Cl4 -173°; O1-C2-C5-C6 -35°; C7-C8-C9-F10 87°", "energy_above_the_lowest_kj_per_mol": 11.09}